# Calculated geometry (isolated molecules, Å, at the energy minimum)

28
C10H7F3N6O2
O 1.0353 -0.8604 -1.4959
C -2.6952 -0.0179 1.3852
O 0.9277 -0.7704 0.7608
H 5.9193 0.1729 1.1187
H 2.8104 -2.5366 1.2999
C 4.8617 -0.0330 1.0341
C 2.2870 -0.5024 0.8162
C -1.1155 -0.9498 -0.3989
N -2.9172 0.7526 -3.0250
C 0.3946 -0.8477 -0.4870
N -1.7076 -1.0769 -1.7427
H -1.3422 -1.8261 0.2099
C -2.3502 0.9735 -0.8853
F -3.6643 -0.8207 0.9498
H -0.9267 0.9316 0.7693
H 4.2936 1.9920 0.5541
H -3.3137 2.8887 -0.8211
N -3.3565 1.9211 -2.6083
N 4.4690 -1.2913 1.2478
F -2.0854 -0.6336 2.4013
C 3.1665 -1.5295 1.1346
C 3.9625 0.9765 0.7191
H -0.9958 -1.3140 -2.4231
C -1.7082 0.3392 0.2929
C -2.3031 0.1700 -1.9769
N -3.0267 2.0596 -1.3090
F -3.2707 1.0905 1.8684
N 2.6513 0.7419 0.6110
SMILES: O=C(Oc1cnccn1)[C@@H]1Nc2nn[nH]c2[C@H]1C(F)(F)F

36
C13H21NSi
H 2.4540 2.7972 -1.8340
H 0.9374 1.4506 0.5211
H -1.3639 -2.3425 0.0285
N -5.0986 -0.0863 1.3647
H -5.6155 -0.9490 1.3231
H 1.6247 -2.0048 -1.9201
H -0.4357 1.7128 -2.2178
Si 1.6267 0.4671 -1.6363
H 3.7971 1.6693 -1.6565
C -0.9077 -0.5176 1.0529
C -0.0268 0.7319 -2.4653
C 1.3852 0.4980 0.2183
H -3.8029 -2.1134 0.2320
C 2.5471 0.1631 1.1956
C 2.3222 -1.1956 -2.1419
H 3.2606 -1.4124 -1.6290
H -0.7509 -0.0154 -2.1360
H 2.9810 1.8308 -3.2107
H 1.8018 -1.4319 2.6387
C -1.4779 0.5823 1.6973
H 0.7914 -1.5954 0.3868
H -0.8390 1.3524 2.1111
H -5.4050 0.4792 2.1389
H 0.0554 0.6681 -3.5515
H -3.2687 1.5837 2.3191
H 1.1083 0.1922 2.8351
C 0.5735 -0.6535 0.8978
C -2.8527 0.7176 1.8199
H 2.5205 -1.2177 -3.2147
C 1.5164 -0.5194 2.1171
C -3.7110 -0.2525 1.2975
C -3.1542 -1.3540 0.6498
H 3.1219 0.9937 1.5994
H 3.2349 -0.5659 0.7647
C -1.7750 -1.4778 0.5350
C 2.8253 1.8151 -2.1308
SMILES: C[Si](C)(C)[C@@H]1CC[C@H]1c1ccc(N)cc1

35
C12H17N4OP
H 4.1447 -0.5686 2.2976
H 0.9916 0.8239 0.0833
C -0.9078 -1.7352 -1.0708
N -1.8755 -3.7192 -1.6692
H -1.6652 3.0888 -3.4860
O 2.0173 -1.2072 0.9751
H 1.1184 -0.2336 2.5437
C -1.7306 3.4099 -2.4477
H -2.2460 0.8950 -2.7816
C -0.6262 1.0312 -1.3555
H 2.9127 -2.6426 3.0868
H 1.9903 -1.7492 4.3049
H -1.7946 3.0359 0.4188
C -1.5899 0.3832 -2.0935
C 0.0710 -1.0459 -0.2872
H -3.4100 -3.5721 -3.0294
H 3.2304 0.8851 1.8794
N -0.9868 -3.0771 -0.9596
C 3.2576 0.0171 2.5354
H -0.7091 4.4341 0.2415
P -0.2754 2.8172 -1.5069
C -2.6814 -2.9900 -2.4830
N 0.7801 -1.7868 0.6465
C -1.7348 -1.0155 -1.9608
H -1.7100 4.4992 -2.4357
C 2.0133 -2.0511 3.2582
C 0.2136 0.3068 -0.4612
H 0.9161 -2.7482 0.3609
H -2.6732 3.0683 -2.0189
H 1.1389 -2.6679 3.0620
H -0.0951 2.9285 0.9198
H 3.3354 0.3588 3.5660
C -0.7773 3.3483 0.1826
C 2.0177 -0.8299 2.3642
N -2.6605 -1.6912 -2.6799
SMILES: CC(C)ONc1cc(P(C)C)cc2ncnnc12

27
C10H14O2S
H -1.6134 -0.5300 -2.0347
H 2.1415 0.0618 1.1431
C 0.0371 -0.3959 0.9972
C 2.9118 0.2980 -1.4808
H -4.4455 -0.0927 1.7973
O 3.4130 1.3249 -1.1049
H 0.3623 0.9705 -2.0369
H 0.1846 -1.4766 1.0928
C 1.3239 0.2333 0.4435
C -0.2322 0.1405 2.3314
C 1.6617 -0.3316 -0.9267
H -2.9108 0.6126 2.3436
H 1.8425 -1.4080 -0.8568
H -3.6645 1.1606 0.8211
C -0.7831 -0.7214 -1.3562
H -1.3581 0.8830 -0.0378
C -3.4875 0.3099 1.4757
H -0.6685 -1.8084 -1.2957
O 3.4160 -0.4204 -2.5079
H -0.5555 1.0301 4.3919
H 0.7383 -0.5322 -2.8740
H 4.1881 0.0656 -2.8238
C -0.3987 0.6191 3.4256
S -2.6606 -1.0151 0.5753
H 1.1971 1.3147 0.3691
C -1.1392 -0.1864 0.0287
C 0.4997 -0.1059 -1.9001
SMILES: C#C[C@@H]1C[C@H](C(=O)O)CC[C@H]1SC